Calculated conformers (gas phase, atoms numbered as in the SMILES, hydrogens last, from a machine-learned potential, ±0.1 kcal/mol)

CSc1cccc(Br)c1C(=O)O

{"conformer": "1", "shape": "C1-S2-C3-C4 -98°; C7-C9-C10-O11 97°; C9-C10-O12-H19 179°", "delta_e_kcal_per_mol": 0.00}
{"conformer": "2", "shape": "C1-S2-C3-C4 -88°; C7-C9-C10-O11 -80°; C9-C10-O12-H19 -180°", "delta_e_kcal_per_mol": 0.90}
{"conformer": "3", "shape": "C1-S2-C3-C4 -100°; C7-C9-C10-O11 95°; C9-C10-O12-H19 -1°", "delta_e_kcal_per_mol": 3.26}
{"conformer": "4", "shape": "C1-S2-C3-C4 -16°; C7-C9-C10-O11 -123°; C9-C10-O12-H19 -6°", "delta_e_kcal_per_mol": 3.92}

19
CSc1cccc(Br)c1C(=O)O conformer 1, 0.00 kcal/mol
C 0.479 -1.703 2.209
S 1.183 -0.067 1.887
C 0.765 0.100 0.173
C 1.708 -0.199 -0.807
C 1.392 -0.051 -2.152
C 0.134 0.396 -2.533
C -0.802 0.702 -1.553
Br -2.511 1.302 -2.084
C -0.502 0.564 -0.202
C -1.523 0.862 0.851
O -2.212 0.030 1.378
O -1.585 2.170 1.133
H -0.597 -1.685 2.059
H 0.947 -2.447 1.569
H 0.703 -1.928 3.249
H 2.685 -0.544 -0.503
H 2.127 -0.286 -2.909
H -0.124 0.512 -3.575
H -2.268 2.273 1.809

19
CSc1cccc(Br)c1C(=O)O conformer 2, 0.90 kcal/mol
C -0.043 2.088 -1.853
S -1.412 1.500 -0.826
C -0.727 -0.053 -0.312
C -0.914 -1.192 -1.092
C -0.391 -2.412 -0.685
C 0.319 -2.510 0.505
C 0.496 -1.374 1.285
Br 1.467 -1.521 2.896
C -0.023 -0.144 0.894
C 0.126 1.063 1.767
O -0.561 1.301 2.721
O 1.141 1.850 1.364
H 0.854 2.204 -1.250
H 0.136 1.405 -2.678
H -0.348 3.055 -2.245
H -1.475 -1.109 -2.011
H -0.539 -3.294 -1.291
H 0.730 -3.453 0.833
H 1.164 2.595 1.979

19
CSc1cccc(Br)c1C(=O)O conformer 3, 3.26 kcal/mol
C 1.790 0.298 -2.225
S 1.157 1.574 -1.108
C -0.145 0.666 -0.319
C -1.465 0.844 -0.728
C -2.495 0.155 -0.099
C -2.220 -0.719 0.944
C -0.904 -0.890 1.356
Br -0.544 -2.077 2.780
C 0.141 -0.206 0.742
C 1.567 -0.419 1.172
O 2.305 -1.196 0.639
O 1.974 0.320 2.220
H 1.013 -0.012 -2.918
H 2.604 0.762 -2.777
H 2.165 -0.548 -1.657
H -1.671 1.524 -1.542
H -3.516 0.294 -0.424
H -3.011 -1.264 1.437
H 1.256 0.893 2.507

19
CSc1cccc(Br)c1C(=O)O conformer 4, 3.92 kcal/mol
C -1.096 1.628 2.443
S -1.684 1.073 0.836
C -0.221 0.382 0.141
C 1.049 0.639 0.656
C 2.179 0.091 0.063
C 2.071 -0.721 -1.055
C 0.805 -0.991 -1.557
Br 0.701 -2.092 -3.096
C -0.348 -0.466 -0.980
C -1.725 -0.739 -1.516
O -2.475 0.136 -1.841
O -2.111 -2.027 -1.561
H -0.624 0.818 2.994
H -0.422 2.476 2.358
H -1.990 1.946 2.973
H 1.167 1.277 1.517
H 3.155 0.308 0.474
H 2.943 -1.139 -1.534
H -1.376 -2.599 -1.313

CC(=O)Nc1nnnc2c1CC[C@H]1NCC[C@H]21

{"conformer": "1", "shape": "C1-C2-N4-C5 171°; C2-N4-C5-N6 -127°", "delta_e_kcal_per_mol": 0.00}
{"conformer": "2", "shape": "C1-C2-N4-C5 0°; C2-N4-C5-N6 0°", "delta_e_kcal_per_mol": 0.26}
{"conformer": "3", "shape": "C1-C2-N4-C5 168°; C2-N4-C5-N6 -127°", "delta_e_kcal_per_mol": 0.65}
{"conformer": "4", "shape": "C1-C2-N4-C5 171°; C2-N4-C5-N6 -127°", "delta_e_kcal_per_mol": 0.71}
{"conformer": "5", "shape": "C1-C2-N4-C5 -167°; C2-N4-C5-N6 126°", "delta_e_kcal_per_mol": 0.76}

CC(=O)Nc1nnnc2c1CC[C@H]1NCC[C@@H]21

{"conformer": "1", "shape": "C1-C2-N4-C5 165°; C2-N4-C5-N6 -125°", "delta_e_kcal_per_mol": 0.00}
{"conformer": "2", "shape": "C1-C2-N4-C5 169°; C2-N4-C5-N6 -131°", "delta_e_kcal_per_mol": 0.09}
{"conformer": "3", "shape": "C1-C2-N4-C5 168°; C2-N4-C5-N6 -129°", "delta_e_kcal_per_mol": 0.51}
{"conformer": "4", "shape": "C1-C2-N4-C5 -170°; C2-N4-C5-N6 125°", "delta_e_kcal_per_mol": 1.66}
{"conformer": "5", "shape": "C1-C2-N4-C5 2°; C2-N4-C5-N6 2°", "delta_e_kcal_per_mol": 1.67}

C=C[C@H]1COOO1

{"conformer": "1", "shape": "C1-C2-C3-C4 124°", "delta_e_kcal_per_mol": 0.00}
{"conformer": "2", "shape": "C1-C2-C3-C4 116°", "delta_e_kcal_per_mol": 0.12}
{"conformer": "3", "shape": "C1-C2-C3-C4 -103°", "delta_e_kcal_per_mol": 1.30}
{"conformer": "4", "shape": "C1-C2-C3-C4 21°", "delta_e_kcal_per_mol": 2.18}

13
C=C[C@H]1COOO1 conformer 1, 0.00 kcal/mol
C 1.294 1.440 1.108
C 0.714 0.895 0.041
C 0.107 -0.464 0.057
C -1.382 -0.507 -0.374
O -1.378 -1.264 -1.573
O -0.286 -2.167 -1.328
O 0.751 -1.248 -0.949
H 1.704 2.438 1.078
H 1.371 0.896 2.040
H 0.647 1.433 -0.897
H 0.228 -0.938 1.032
H -1.778 0.474 -0.625
H -1.991 -0.988 0.390

13
C=C[C@H]1COOO1 conformer 2, 0.12 kcal/mol
C 1.533 -0.737 -1.381
C 1.031 -0.312 -0.224
C -0.201 0.521 -0.130
C -1.355 -0.194 0.613
O -1.766 0.738 1.594
O -0.502 1.312 1.951
O 0.004 1.701 0.657
H 2.414 -1.359 -1.421
H 1.068 -0.472 -2.321
H 1.498 -0.571 0.720
H -0.511 0.875 -1.113
H -2.214 -0.389 -0.023
H -0.998 -1.114 1.077

13
C=C[C@H]1COOO1 conformer 3, 1.30 kcal/mol
C -1.190 1.675 0.185
C -0.179 1.122 -0.480
C 0.063 -0.349 -0.597
C 1.198 -0.882 0.318
O 0.505 -1.615 1.309
O -0.524 -2.214 0.512
O -1.086 -1.056 -0.138
H -1.294 2.749 0.231
H -1.931 1.068 0.684
H 0.548 1.746 -0.986
H 0.275 -0.623 -1.633
H 1.875 -1.531 -0.236
H 1.739 -0.090 0.829

13
C=C[C@H]1COOO1 conformer 4, 2.18 kcal/mol
C 0.710 -1.612 -0.951
C 0.596 -1.114 0.277
C 0.225 0.294 0.611
C -0.517 1.122 -0.459
O -1.697 1.568 0.199
O -1.299 1.547 1.588
O -0.715 0.248 1.685
H 1.021 -2.634 -1.103
H 0.509 -1.024 -1.836
H 0.825 -1.735 1.135
H 1.105 0.848 0.948
H -0.850 0.527 -1.305
H 0.088 1.966 -0.789